Reaction enthalpies from bond strengths, computed (gas phase, 298.15 K, bond dissociation enthalpies in kJ/mol, machine-learned potential, ±2 kJ/mol)

O=Cc1cccc(NC(=O)CS)c1 + Br -> O=C(Br)CS + Nc1cccc(C=O)c1; broken C-N in O=Cc1cccc(NC(=O)CS)c1 359.7, Br-H in Br 364.7; formed C-Br in O=C(Br)CS 285.6, N-H in Nc1cccc(C=O)c1 385.6; ΔH 724.4 - 671.2 = 53.2 kJ/mol